Bond dissociation enthalpy by substituent, computed (gas phase, 298.15 K, from a machine-learned potential, ±2 kJ/mol)

| substituent | molecule | product | bond dissociation enthalpy (kJ/mol) |
| --- | --- | --- | --- |
| H | CC(=O)Oc1ccncn1 | CC(=O)Oc1[c]cncn1 + [H] | 479 |
| dimethylphosphino | CC(=O)Oc1ccnc(P(C)C)n1 | CC(=O)Oc1[c]cnc(P(C)C)n1 + [H] | 479 |
| methoxycarbonyl | COC(=O)c1nccc(OC(C)=O)n1 | COC(=O)c1nc[c]c(OC(C)=O)n1 + [H] | 480 |
| acetyl | CC(=O)Oc1ccnc(C(C)=O)n1 | CC(=O)Oc1[c]cnc(C(C)=O)n1 + [H] | 480 |
| isopropyl | CC(=O)Oc1ccnc(C(C)C)n1 | CC(=O)Oc1[c]cnc(C(C)C)n1 + [H] | 480 |
| ethyl | CCc1nccc(OC(C)=O)n1 | CCc1nc[c]c(OC(C)=O)n1 + [H] | 480 |
| methyl | CC(=O)Oc1ccnc(C)n1 | CC(=O)Oc1[c]cnc(C)n1 + [H] | 480 |
| 2-hydroxyethyl | CC(=O)Oc1ccnc(CCO)n1 | CC(=O)Oc1[c]cnc(CCO)n1 + [H] | 481 |
| cyclopropyl | CC(=O)Oc1ccnc(C2CC2)n1 | CC(=O)Oc1[c]cnc(C2CC2)n1 + [H] | 481 |
| phenyl | CC(=O)Oc1ccnc(-c2ccccc2)n1 | CC(=O)Oc1[c]cnc(-c2ccccc2)n1 + [H] | 481 |
| mercapto | CC(=O)Oc1ccnc(S)n1 | CC(=O)Oc1[c]cnc(S)n1 + [H] | 482 |
| acetoxy | CC(=O)Oc1ccnc(OC(C)=O)n1 | CC(=O)Oc1[c]cnc(OC(C)=O)n1 + [H] | 483 |

| substituent | molecule | product | bond dissociation enthalpy (kJ/mol) |
| --- | --- | --- | --- |
| ethynyl | C#CCOC(=O)OC[SiH3] | C#C[CH2] + [O]C(=O)OC[SiH3] | 312 |
| propynyl | CC#CCOC(=O)OC[SiH3] | [CH2]C#CC + [O]C(=O)OC[SiH3] | 314 |
| 4-methylphenyl | Cc1ccc(COC(=O)OC[SiH3])cc1 | [CH2]c1ccc(C)cc1 + [O]C(=O)OC[SiH3] | 322 |
| H | COC(=O)OC[SiH3] | [CH3] + [O]C(=O)OC[SiH3] | 368 |
| carboxymethyl | O=C(O)CCOC(=O)OC[SiH3] | [CH2]CC(=O)O + [O]C(=O)OC[SiH3] | 374 |
| 2-hydroxyethyl | O=C(OC[SiH3])OCCCO | [O]C(=O)OC[SiH3] + [CH2]CCO | 389 |